A relaxed molecule, computed positions (Å). Atoms in the order of the SMILES, hydrogens last

**COCCC=C=CS**

atom	x (Å)	y (Å)	z (Å)
C1	-2.701	0.436	-1.505
O2	-1.297	0.322	-1.469
C3	-0.747	1.048	-0.392
C4	0.757	0.868	-0.412
C5	1.154	-0.573	-0.234
C6	1.908	-1.005	0.746
C7	2.649	-1.429	1.734
S8	2.059	-1.975	3.309
H9	-3.009	1.477	-1.638
H10	-3.151	0.053	-0.585
H11	-3.054	-0.152	-2.348
H12	-1.162	0.684	0.556
H13	-1.002	2.110	-0.486
H14	1.201	1.474	0.377
H15	1.132	1.233	-1.370
H16	0.774	-1.277	-0.964
H17	3.726	-1.478	1.648
H18	0.760	-1.818	3.036